Relaxed molecules, calculated positions (Å). Atoms in the order of the SMILES, hydrogens last

**C[S@@](=O)[C@@H]1COC(=O)[C@H]1c1cccs1**

atom x y z
C1 -0.40 3.07 -1.42
S2 0.44 1.48 -1.38
O3 1.88 1.75 -1.20
C4 -0.17 0.95 0.25
C5 0.20 1.90 1.38
O6 0.36 1.07 2.54
C7 0.55 -0.23 2.19
O8 0.70 -1.10 2.99
C9 0.53 -0.34 0.66
C10 -0.02 -1.61 0.13
C11 0.59 -2.48 -0.73
C12 -0.23 -3.59 -1.07
C13 -1.46 -3.53 -0.47
S14 -1.61 -2.14 0.52
H15 -0.15 3.53 -2.36
H16 -1.48 2.91 -1.35
H17 -0.04 3.69 -0.60
H18 -1.25 0.80 0.17
H19 1.15 2.40 1.17
H20 -0.57 2.63 1.61
H21 1.58 -0.26 0.36
H22 1.59 -2.33 -1.10
H23 0.07 -4.38 -1.73
H24 -2.27 -4.23 -0.55

Angles: C1–S2–O3 107°, C1–S2–C4 97°, O3–S2–C4 106°, S2–C4–C5 114°, S2–C4–C9 109°, C5–C4–C9 103°, C4–C5–O6 105°, C5–O6–C7 111°, O6–C7–O8 123°, O6–C7–C9 109°, O8–C7–C9 128°, C4–C9–C7 102°, C4–C9–C10 117°, C7–C9–C10 115°, C9–C10–C11 127°, C9–C10–S14 122°, C11–C10–S14 111°, C10–C11–C12 113°, C11–C12–C13 112°, C12–C13–S14 112°, C10–S14–C13 92°

**CO[C@@](O)(CF)CCC#N**

atom x y z
C1 -0.31 -2.04 -1.07
O2 -0.59 -0.71 -0.64
C3 0.48 -0.03 -0.05
O4 0.94 -0.67 1.11
C5 1.73 -0.01 -0.93
F6 1.41 0.47 -2.19
C7 -0.02 1.39 0.18
C8 -1.43 1.47 0.76
C9 -1.54 0.77 2.04
N10 -1.56 0.18 3.03
H11 0.23 -2.59 -0.31
H12 0.26 -2.03 -2.00
H13 -1.27 -2.51 -1.25
H14 0.26 -0.64 1.79
H15 2.13 -1.02 -1.04
H16 2.48 0.63 -0.49
H17 0.69 1.90 0.84
H18 -0.02 1.91 -0.78
H19 -2.14 1.02 0.07
H20 -1.72 2.51 0.92

Angles: C1–O2–C3 116°, O2–C3–O4 112°, O2–C3–C5 113°, O2–C3–C7 105°, O4–C3–C5 102°, O4–C3–C7 114°, C5–C3–C7 110°, C3–C5–F6 110°, C3–C7–C8 114°, C7–C8–C9 112°, C8–C9–N10 176°